# Geometry and vibrations (computed, gas phase, Å, at the energy minimum)

## c1[nH]cc2c(S[C@H]3CN[C@@H]4NCC[C@@H]4C3)nnnc12, C12H16N6S

35
c1[nH]cc2c(S[C@H]3CN[C@@H]4NCC[C@@H]4C3)nnnc12
H -4.428 -2.204 -0.210
H 3.726 2.615 0.008
H 1.240 -1.770 -0.528
H -6.061 -2.674 1.612
C -3.251 -1.236 1.443
C -2.003 -0.663 1.089
C 2.174 2.365 -1.502
H 3.173 -0.550 0.594
C 3.650 2.336 -1.040
H 2.211 0.947 -3.122
H 1.990 3.133 -2.251
N 4.140 0.950 -1.211
H 4.279 3.014 -1.614
H 0.030 0.946 0.114
C -3.587 -1.121 2.817
C -4.818 -1.726 3.008
H 4.650 0.876 -2.081
N -1.673 -0.007 3.324
C 2.951 0.120 -1.306
H -5.422 -1.855 3.885
N -2.780 -0.501 3.731
C 0.487 0.445 -1.959
C 1.920 0.961 -2.068
C 0.131 0.068 -0.522
H 0.385 -0.447 -2.585
N -1.259 -0.081 1.995
S -1.487 -0.745 -0.574
N -5.200 -2.186 1.783
H -0.218 1.185 -2.343
N 2.457 -0.103 0.038
C -4.279 -1.909 0.812
C 1.205 -0.839 0.061
H 0.956 -1.088 1.090
H 3.193 -0.815 -1.832
H 1.519 2.559 -0.655

Harmonic vibrations (cm^-1): 25, 37, 50, 86, 116, 130, 158, 178, 204, 219, 261, 294, 308, 357, 372, 404, 444, 480, 530, 574, 592, 607, 610, 613, 645, 647, 660, 696, 727, 757, 784, 788, 805, 827, 832, 864, 874, 898, 923, 926, 950, 954, 966, 1005, 1007, 1030, 1071, 1085, 1088, 1118, 1131, 1146, 1148, 1169, 1217, 1233, 1244, 1246, 1257, 1274, 1277, 1297, 1300, 1302, 1329, 1344, 1356, 1362, 1374, 1386, 1393, 1405, 1448, 1460, 1468, 1475, 1491, 1493, 1496, 1504, 1521, 1544, 1627, 2932, 2959, 3013, 3035, 3064, 3072, 3074, 3103, 3107, 3120, 3125, 3279, 3289, 3532, 3553, 3667
Zero-point energy: 755.0 kJ/mol
Entropy at 298.15 K (vibrations below 60 cm^-1 counted as 60): 527.8 J/(mol K)
Rotational constants (GHz): 1.057, 0.158, 0.147

## c1[nH]cc2c1C[C@H]1CCCCC[C@H]21, C12H17N

30
c1[nH]cc2c1C[C@H]1CCCCC[C@H]21
H 2.992 0.741 0.078
C -0.737 -0.704 1.459
H -0.477 -0.614 -1.339
N -2.061 -1.798 2.839
H -2.767 -0.185 -1.040
H -0.757 1.432 -2.484
C 1.493 -0.786 0.267
C 1.204 1.800 -1.664
H 1.594 -0.177 -2.474
H 2.989 0.874 -2.409
H 3.372 -0.757 -0.743
H 0.510 0.979 1.014
H 0.029 -1.765 3.282
C 2.099 0.572 -1.855
H 1.329 2.476 -2.512
C -0.749 -1.450 2.610
H 1.189 -1.694 -0.263
C -2.877 -1.293 1.852
C -2.065 -0.608 0.985
C -2.125 0.222 -0.260
C -0.638 0.262 -0.702
H -3.937 -1.473 1.868
C -0.292 1.515 -1.498
C 2.561 -0.054 -0.538
H -2.374 -2.375 3.596
H -0.757 2.379 -1.015
H -2.479 1.233 -0.040
C 0.229 0.017 0.566
H 1.935 -1.116 1.211
H 1.568 2.346 -0.790

Harmonic vibrations (cm^-1): 74, 97, 138, 199, 212, 252, 295, 338, 352, 409, 446, 460, 484, 506, 574, 626, 650, 714, 734, 750, 772, 800, 809, 827, 884, 915, 929, 948, 969, 1020, 1033, 1046, 1063, 1069, 1084, 1100, 1135, 1146, 1167, 1178, 1210, 1222, 1232, 1236, 1273, 1292, 1304, 1311, 1326, 1336, 1349, 1371, 1380, 1388, 1394, 1396, 1406, 1423, 1474, 1485, 1488, 1494, 1499, 1500, 1509, 1567, 1633, 2986, 3010, 3012, 3014, 3016, 3021, 3024, 3026, 3053, 3055, 3064, 3070, 3074, 3084, 3260, 3264, 3691
Zero-point energy: 708.4 kJ/mol
Entropy at 298.15 K (vibrations below 60 cm^-1 counted as 60): 423.3 J/(mol K)
Rotational constants (GHz): 1.774, 0.549, 0.442

## c1[nH]cc2c1C[C@H]1OCCC[C@@H]21, C10H13NO

25
c1[nH]cc2c1C[C@H]1OCCC[C@@H]21
H 1.728 2.884 0.407
H -2.345 -1.670 2.955
C -1.270 -1.318 -0.004
C 1.070 2.039 0.197
O -0.360 1.077 -1.491
H 1.388 2.084 -1.936
H 0.221 2.092 0.881
H -3.261 -2.098 0.670
H 0.916 -0.327 -2.289
C -2.273 -1.709 0.842
H -1.743 -0.815 -2.086
C 0.551 2.126 -1.224
C 1.814 0.723 0.371
H 0.001 3.049 -1.398
H 2.729 0.755 -0.226
C -0.184 -0.867 0.783
H 1.621 -1.323 -0.236
H 2.118 0.573 1.408
C -0.940 -1.205 -1.463
N -1.812 -1.501 2.124
H -0.019 -0.753 3.017
C 0.234 -0.211 -1.438
H -0.614 -2.162 -1.876
C -0.536 -0.984 2.103
C 0.965 -0.458 -0.090

Harmonic vibrations (cm^-1): 83, 131, 199, 212, 287, 341, 355, 408, 441, 482, 534, 574, 622, 637, 667, 716, 738, 768, 792, 854, 869, 888, 930, 941, 947, 992, 1023, 1056, 1064, 1067, 1099, 1124, 1146, 1169, 1190, 1220, 1233, 1260, 1282, 1292, 1304, 1330, 1335, 1363, 1370, 1380, 1401, 1414, 1421, 1474, 1480, 1481, 1494, 1509, 1569, 1641, 2966, 2992, 3005, 3025, 3040, 3042, 3071, 3093, 3104, 3112, 3261, 3265, 3693
Zero-point energy: 569.8 kJ/mol
Entropy at 298.15 K (vibrations below 60 cm^-1 counted as 60): 392.1 J/(mol K)
Rotational constants (GHz): 1.797, 0.821, 0.680

## c1[nH]cc2c1CCCC[C@H]1CCC[C@H]21, C13H19N

33
c1[nH]cc2c1CCCC[C@H]1CCC[C@H]21
H 0.341 0.681 2.878
H 4.159 0.050 0.059
H -3.353 0.193 -2.389
H -3.396 0.451 0.988
H 1.107 1.431 0.614
H -1.436 -1.799 0.413
C -0.038 0.228 1.959
H 2.298 -0.913 2.106
C -2.301 0.205 -2.161
H 0.713 1.092 -2.997
H 2.922 0.719 1.978
H -1.254 1.568 0.781
C -0.138 0.689 -2.478
H 2.409 0.690 -1.421
H 2.453 -1.025 -1.822
H 0.739 -1.480 -0.108
C -1.607 -0.336 -1.106
C 0.893 -0.432 -0.400
C 2.429 -0.075 1.418
N -1.403 0.828 -2.986
C -1.392 0.868 1.608
C 3.237 -0.516 0.176
C 1.052 0.375 0.903
C -2.163 -1.055 0.080
C -2.500 -0.117 1.245
H -2.749 -0.722 2.122
C 2.287 -0.316 -1.012
H -0.168 -0.836 2.186
H 3.517 -1.566 0.260
C -0.225 -0.025 -1.304
H -3.060 -1.609 -0.201
H -1.742 1.462 2.454
H -1.630 1.289 -3.845

Harmonic vibrations (cm^-1): 58, 96, 113, 153, 174, 214, 242, 297, 298, 332, 364, 432, 440, 460, 489, 544, 621, 635, 643, 690, 723, 762, 780, 789, 809, 838, 858, 898, 917, 930, 960, 967, 981, 1000, 1031, 1055, 1079, 1084, 1090, 1112, 1128, 1142, 1157, 1183, 1197, 1211, 1221, 1254, 1258, 1274, 1292, 1305, 1312, 1319, 1327, 1338, 1340, 1359, 1365, 1386, 1390, 1395, 1398, 1432, 1484, 1486, 1488, 1492, 1498, 1500, 1503, 1520, 1568, 1622, 2976, 2999, 3010, 3018, 3030, 3033, 3035, 3038, 3052, 3059, 3061, 3076, 3080, 3083, 3095, 3110, 3257, 3263, 3700
Zero-point energy: 784.0 kJ/mol
Entropy at 298.15 K (vibrations below 60 cm^-1 counted as 60): 448.1 J/(mol K)
Rotational constants (GHz): 0.988, 0.643, 0.437

## c1[nH]cc2c1CCCC[C@H]1CCC[C@@H]21, C13H19N

33
c1[nH]cc2c1CCCC[C@H]1CCC[C@@H]21
H 0.181 -2.425 0.282
H -0.743 -2.802 1.729
H 2.705 -1.210 -0.376
C 2.076 -0.470 -0.839
C 0.486 0.262 1.061
C -0.727 -0.691 1.160
C 1.208 -1.847 2.110
C -0.072 -2.069 1.283
H -0.423 2.715 -0.378
H -2.512 -1.364 0.231
H 2.478 -0.047 1.915
C -2.413 0.764 -0.142
C -1.954 1.569 -1.357
C -0.530 2.133 -1.299
C 0.572 1.122 -1.382
H 2.053 -2.383 1.677
H 0.191 1.279 1.330
H 1.090 -2.218 3.127
H -2.638 2.413 -1.483
H -2.268 1.363 0.763
C 1.321 0.829 -2.497
C 1.055 0.294 -0.321
H -2.052 0.950 -2.253
H -3.492 0.624 -0.235
C -1.745 -0.611 0.034
N 2.226 -0.142 -2.161
H 2.917 -0.527 -2.775
H -1.260 -0.906 -0.900
H 1.182 0.091 3.090
C 1.442 -0.318 2.113
H 1.288 1.242 -3.490
H -1.234 -0.460 2.105
H -0.409 2.840 -2.122

Harmonic vibrations (cm^-1): 85, 100, 113, 148, 172, 190, 235, 296, 318, 331, 404, 428, 441, 456, 522, 563, 602, 637, 666, 692, 751, 753, 770, 787, 805, 854, 867, 882, 905, 912, 936, 960, 987, 1006, 1036, 1049, 1064, 1084, 1098, 1106, 1124, 1140, 1149, 1184, 1201, 1210, 1226, 1242, 1261, 1271, 1283, 1286, 1305, 1323, 1324, 1334, 1349, 1362, 1380, 1382, 1384, 1395, 1403, 1435, 1484, 1486, 1488, 1490, 1495, 1497, 1500, 1520, 1565, 1620, 2992, 3014, 3016, 3016, 3023, 3039, 3041, 3052, 3058, 3060, 3062, 3068, 3070, 3082, 3096, 3110, 3255, 3258, 3697
Zero-point energy: 784.2 kJ/mol
Entropy at 298.15 K (vibrations below 60 cm^-1 counted as 60): 444.4 J/(mol K)
Rotational constants (GHz): 0.922, 0.723, 0.484

## c1[nH]cc2c1CCCCCN2, C9H14N2

25
c1[nH]cc2c1CCCCCN2
C 1.659 0.136 0.558
H -2.354 -0.671 -0.006
H 2.184 1.544 -2.074
H 0.187 -2.959 -0.060
C -0.937 2.025 -1.280
H 2.143 -1.605 -0.612
H -0.261 -1.471 -0.855
H -1.426 -2.452 1.447
H 1.299 0.343 1.568
H -2.599 -0.462 1.730
H -0.290 -1.314 2.138
N 0.147 2.183 -2.106
N -1.281 0.905 0.940
C 0.850 0.958 -0.387
C -1.845 -0.448 0.942
C 1.230 1.533 -1.577
C -0.838 -1.558 1.225
C 1.560 -1.368 0.282
C 0.136 -1.878 0.078
H 2.022 -1.909 1.113
H 2.706 0.439 0.523
H -1.890 2.469 -1.509
H 0.152 2.717 -2.953
H -2.025 1.572 1.079
C -0.528 1.272 -0.202

Harmonic vibrations (cm^-1): 99, 133, 180, 226, 235, 330, 340, 380, 421, 445, 467, 518, 604, 633, 671, 696, 746, 760, 778, 786, 807, 890, 902, 921, 992, 1015, 1021, 1076, 1082, 1112, 1134, 1144, 1177, 1210, 1219, 1252, 1265, 1303, 1321, 1346, 1354, 1375, 1387, 1392, 1400, 1431, 1480, 1484, 1487, 1494, 1498, 1500, 1504, 1574, 1631, 2961, 3019, 3029, 3032, 3040, 3060, 3068, 3074, 3078, 3088, 3257, 3260, 3555, 3701
Zero-point energy: 585.3 kJ/mol
Entropy at 298.15 K (vibrations below 60 cm^-1 counted as 60): 392.9 J/(mol K)
Rotational constants (GHz): 1.738, 1.041, 0.758